Relaxed molecules: calculated positions (Å); atoms in the order of the SMILES, hydrogens last

# CC(C)(C)CN(C=O)Cc1ccc(Cl)cc1

Positions:
C1 -1.80 1.09 -2.48
C2 -0.47 1.36 -1.77
C3 -0.66 2.48 -0.75
C4 0.58 1.77 -2.79
C5 -0.06 0.04 -1.09
N6 1.16 0.09 -0.29
C7 2.34 -0.33 -0.81
O8 3.38 -0.45 -0.19
C9 1.06 0.32 1.15
C10 0.41 -0.84 1.86
C11 0.99 -2.11 1.82
C12 0.38 -3.18 2.45
C13 -0.81 -2.98 3.14
Cl14 -1.57 -4.32 3.93
C15 -1.40 -1.73 3.20
C16 -0.79 -0.66 2.55
H17 -2.57 0.81 -1.76
H18 -2.13 1.98 -3.01
H19 -1.69 0.28 -3.20
H20 -1.02 3.38 -1.25
H21 0.29 2.73 -0.26
H22 -1.38 2.20 0.02
H23 1.55 1.95 -2.31
H24 0.28 2.69 -3.29
H25 0.71 1.01 -3.56
H26 -0.87 -0.30 -0.44
H27 0.07 -0.72 -1.86
H28 2.27 -0.55 -1.88
H29 0.50 1.23 1.33
H30 2.08 0.46 1.50
H31 1.92 -2.25 1.29
H32 0.83 -4.17 2.43
H33 -2.33 -1.60 3.74
H34 -1.24 0.32 2.60

Bonds of each atom but hydrogen, with their lengths:
C1: C2 1.53, H17 1.09, H18 1.09, H19 1.09
C2: C1 1.53, C3 1.53, C4 1.52, C5 1.54
C3: C2 1.53, H20 1.09, H21 1.10, H22 1.09
C4: C2 1.52, H23 1.10, H24 1.09, H25 1.09
C5: C2 1.54, N6 1.46, H26 1.09, H27 1.09
N6: C5 1.46, C7 1.36, C9 1.46
C7: N6 1.36, O8 1.22, H28 1.09
O8: C7 1.22
C9: N6 1.46, C10 1.51, H29 1.08, H30 1.09
C10: C9 1.51, C11 1.40, C16 1.40
C11: C10 1.40, C12 1.38, H31 1.08
C12: C11 1.38, C13 1.39, H32 1.09
C13: C12 1.39, Cl14 1.73, C15 1.38
Cl14: C13 1.73
C15: C13 1.38, C16 1.39, H33 1.08
C16: C10 1.40, C15 1.39, H34 1.08

Double bond: C7=O8
Aromatic bonds: C10:C11, C10:C16, C11:C12, C12:C13, C13:C15, C15:C16

# O=C/C=C\[C@@H]1CO1

Positions:
O1 1.42 -0.12 -1.91
C2 0.64 -1.05 -1.91
C3 -0.33 -1.33 -0.83
C4 -0.65 -0.49 0.16
C5 -0.12 0.86 0.38
C6 0.21 1.28 1.74
O7 -1.00 1.72 1.13
H8 0.62 -1.75 -2.75
H9 -0.82 -2.29 -0.89
H10 -1.39 -0.80 0.89
H11 0.39 1.34 -0.44
H12 0.96 2.05 1.88
H13 0.08 0.58 2.56

Bonds of each atom but hydrogen, with their lengths:
O1: C2 1.21
C2: O1 1.21, C3 1.48, H8 1.09
C3: C2 1.48, C4 1.34, H9 1.08
C4: C3 1.34, C5 1.47, H10 1.08
C5: C4 1.47, C6 1.46, O7 1.44, H11 1.08
C6: C5 1.46, O7 1.42, H12 1.08, H13 1.09
O7: C5 1.44, C6 1.42

Double bonds: O1=C2, C3=C4